Calculated bond dissociation enthalpies of CC(=O)c1ccnc(-c2ccccc2)n1 (isolated molecules, 298.15 K, ±3 kJ/mol)

| bond | radicals formed | bond dissociation enthalpy (kJ/mol) |
| --- | --- | --- |
| C-C | CC(=O)c1ccn[c]n1 + [c]1ccccc1 (phenyl radical) | 493.8 |
| C-H | CC(=O)c1[c]cnc(-c2ccccc2)n1 + [H] (hydrogen atom) | 488.3 |
| C-H | CC(=O)c1ccnc(-c2[c]cccc2)n1 + [H] (hydrogen atom) | 475.4 |
| C-H | CC(=O)c1ccnc(-c2cc[c]cc2)n1 + [H] (hydrogen atom) | 472.0 |
| C-H | CC(=O)c1ccnc(-c2c[c]ccc2)n1 + [H] (hydrogen atom) | 471.7 |
| C-H | CC(=O)c1c[c]nc(-c2ccccc2)n1 + [H] (hydrogen atom) | 445.9 |
| C-H | [CH2]C(=O)c1ccnc(-c2ccccc2)n1 + [H] (hydrogen atom) | 399.7 |
| C-C | C[C]=O (acetyl radical) + [c]1ccnc(-c2ccccc2)n1 | 384.2 |
| C-C | [CH3] (methyl radical) + O=[C]c1ccnc(-c2ccccc2)n1 | 374.1 |